Computed proton affinities (isolated molecules, 298.15 K, ±2 kJ/mol)

C=C(C)CNC(C)=O

ion formed,atom,proton affinity (kJ/mol)
C=C(C)CNC(C)=[OH+],O,898.6

C=CCC(=O)NCC

ion formed,atom,proton affinity (kJ/mol)
C=CCC(=[OH+])NCC,O,914.5

C=CCC(=O)NCC(=O)O

ion formed,atom,proton affinity (kJ/mol)
C=CCC(=[OH+])NCC(=O)O,O,903.0

C=CCC(=O)NCC(=O)OC

ion formed,atom,proton affinity (kJ/mol)
C=CCC(=[OH+])NCC(=O)OC,O,906.5